Electron affinities of radicals, calculated (isolated molecules, 298.15 K, ±0.02 eV)

radical,anion,electron affinity (eV)
O=C[C]1CCN(CO)C1,O=C[C-]1CCN(CO)C1,1.786
O=C[C]1CCCC1S,O=C[C-]1CCCC1S,1.932
CC[CH]C(=O)OCBr,CC[CH-]C(=O)OCBr,2.176
COCS[CH]S(C)(=O)=O,COCS[CH-]S(C)(=O)=O,2.336
[O]CN1CCC(C=O)C1,O=CC1CCN(C[O-])C1,2.403
O=CC1CCCC1[S],O=CC1CCCC1[S-],2.484
[CH2]C(=O)CC#C[N+](=O)[O-],[CH2-]C(=O)CC#C[N+](=O)[O-],2.556
CP(C)C(O)[S],CP(C)C(O)[S-],2.585
CC(=O)[CH]C#C[N+](=O)[O-],CC(=O)[CH-]C#C[N+](=O)[O-],3.417